Calculated electron affinities of radicals (isolated molecules, 298.15 K, ±0.5 kcal/mol)

radical	anion	electron affinity (kcal/mol)
[CH2]S(=O)(=O)COc1cccc(Br)c1	[CH2-]S(=O)(=O)COc1cccc(Br)c1	62.3
CS(=O)(=O)[CH]Oc1cccc(Br)c1	CS(=O)(=O)[CH-]Oc1cccc(Br)c1	55.5
[CH2]S(=O)C(O)C=C[N+](=O)[O-]	[CH2-]S(=O)C(O)C=C[N+](=O)[O-]	65.0
CS(=O)[C](O)C=C[N+](=O)[O-]	CS(=O)[C-](O)C=C[N+](=O)[O-]	66.7